**Reaction thermochemistry, calculated (gas phase, 298.15 K, from a machine-learned potential, ±4 kJ/mol)**

reaction	reaction enthalpy (kJ/mol)	Gibbs energy of reaction (kJ/mol)	log10 K
CC(=O)CS(=O)(=O)C(O)Oc1ncc(O)c(S(C)(=O)=O)c1NO = CC(=O)CS(=O)(=O)C(=O)Oc1ncc(O)c(S(C)(=O)=O)c1NO + [H][H]	74	34	-5.9
CC(=O)CS(=O)(=O)C(O)Oc1ncc(O)c(S(C)(=O)=O)c1NO + ClCl = CC(=O)C(Cl)S(=O)(=O)C(O)Oc1ncc(O)c(S(C)(=O)=O)c1NO + Cl	-90	-87	15.3
CC(=O)CS(=O)(=O)C(O)Oc1ncc(O)c(S(C)(=O)=O)c1NO + C = CC=O + CCS(=O)(=O)C(O)Oc1ncc(O)c(S(C)(=O)=O)c1NO	39	26	-4.6
CC(=O)CS(=O)(=O)C(O)Oc1ncc(O)c(S(C)(=O)=O)c1NO + ClCl = CC(=O)CS(=O)(=O)C(O)(Cl)Oc1ncc(O)c(S(C)(=O)=O)c1NO + Cl	-109	-108	19.0
CC(=O)CSc1cnno1 + ClCl = O=C(CCl)CSc1cnno1 + Cl	-104	-99	17.3
CC(=O)CSc1cnno1 + NO = CC(CSc1cnno1)=NO + O	-52	-44	7.8
CC(=O)CSc1cnno1 + CN = CN=C(C)CSc1cnno1 + O	-12	-7	1.1
CC(=O)CSc1cnno1 + ClCl = CC(=O)CSc1onnc1Cl + Cl	-100	-97	17.0
CC(=O)C[Si](C)(C)CC(=O)c1nc(Cc2nnon2)co1 + NO = CC(C[Si](C)(C)CC(=O)c1nc(Cc2nnon2)co1)=NO + O	-44	-37	6.5
CC(=O)C[Si](C)(C)CC(=O)c1nc(Cc2nnon2)co1 + ClCl = CC(=O)C[Si](C)(CCl)CC(=O)c1nc(Cc2nnon2)co1 + Cl	-106	-103	18.0
CC(=O)C[Si](C)(C)CC(=O)c1nc(Cc2nnon2)co1 + ClCl = CC(=O)C[Si](C)(C)CC(=O)c1nc(Cc2nnon2)c(Cl)o1 + Cl	-100	-98	17.1
CC(=O)C[Si](C)(C)CC(=O)c1nc(Cc2nnon2)co1 + O = CC(=O)C[Si](C)(C)CC(O)(O)c1nc(Cc2nnon2)co1	-18	31	-5.5
CC(=O)Cc1cncnc1OC(F)(F)F + C = CC=O + CCc1cncnc1OC(F)(F)F	36	27	-4.8
CC(=O)Cc1cncnc1OC(F)(F)F + C = CC + O=CCc1cncnc1OC(F)(F)F	44	42	-7.3
CC(=O)Cc1cncnc1OC(F)(F)F + ClCl = CC(=O)Cc1cnc(Cl)nc1OC(F)(F)F + Cl	-121	-119	20.8
CC(=O)Cc1cncnc1OC(F)(F)F + O[N+](=O)[O-] = CC(=O)Cc1c(OC(F)(F)F)ncnc1[N+](=O)[O-] + O	-104	-96	16.9
CC(=O)Cc1ncn[nH]1 + C = CC=O + CCc1ncn[nH]1	45	36	-6.3
CC(=O)Cc1ncn[nH]1 + NO = CC(Cc1ncn[nH]1)=NO + O	-46	-37	6.5
CC(=O)Cc1ncn[nH]1 + O[N+](=O)[O-] = CC(=O)Cc1nc([N+](=O)[O-])n[nH]1 + O	-95	-89	15.6
CC(=O)Cc1ncn[nH]1 + C#N = CC(O)(C#N)Cc1ncn[nH]1	-50	1	-0.1